Calculated positions (Å) and forces (eV/Å, ±0.009), distorted molecules. Atoms in the order of the SMILES, hydrogens last

# Cc1ccc(CC(=O)OC(=O)CF)cc1

Energy above the relaxed shape: 3.405 eV

Positions:
C1 -1.977 2.989 -0.727
C2 -1.158 1.737 -0.823
C3 0.198 1.821 -1.112
C4 0.877 0.563 -1.324
C5 0.325 -0.548 -1.088
C6 1.071 -1.858 -1.118
C7 2.138 -1.867 -0.090
O8 3.372 -2.114 -0.410
O9 2.042 -1.453 1.343
C10 0.813 -1.909 1.796
O11 0.271 -2.906 1.367
C12 0.484 -0.856 2.799
F13 -0.622 -1.327 3.536
C14 -1.001 -0.579 -0.660
C15 -1.685 0.551 -0.456
H16 -3.164 2.867 -0.791
H17 -1.933 3.494 0.360
H18 -1.773 3.850 -1.365
H19 0.576 2.685 -1.565
H20 2.028 0.660 -1.712
H21 0.551 -2.737 -1.119
H22 1.463 -1.999 -2.196
H23 0.219 0.111 2.257
H24 1.217 -0.692 3.422
H25 -1.452 -1.558 -0.439
H26 -2.816 0.529 -0.185

Forces:
C1 -3.133 1.822 2.695
C2 1.113 3.408 0.336
C3 -0.800 -2.894 -1.340
C4 6.054 8.115 -1.858
C5 -3.032 -6.705 1.677
C6 1.302 1.973 -2.504
C7 8.813 -0.984 -0.154
O8 -5.951 1.090 1.399
O9 -1.602 -1.426 -3.562
C10 0.853 -0.374 -0.610
O11 0.432 1.795 1.118
C12 -6.174 -0.785 -2.595
F13 0.579 0.775 -0.317
C14 -0.101 -2.531 0.712
C15 -4.518 -0.572 0.388
H16 2.548 -0.330 -0.176
H17 0.282 -1.277 -2.040
H18 0.497 -0.519 -0.342
H19 0.779 1.297 -0.045
H20 -2.888 -0.479 1.039
H21 -2.201 -1.912 0.977
H22 0.646 0.643 1.885
H23 0.165 -1.312 0.595
H24 3.967 0.739 3.137
H25 0.204 0.558 -0.091
H26 2.164 -0.115 -0.323

# C=C[C@@H](F)C[C@H](C=C)NC(C)=O

Energy above the relaxed shape: 7.519 eV

Positions:
C1 -2.920 -1.176 -1.713
C2 -1.563 -0.722 -1.202
C3 -1.313 0.558 -0.732
F4 -2.494 1.494 -0.967
C5 -1.027 0.417 0.654
C6 0.428 -0.313 0.911
C7 0.535 -0.455 2.395
C8 -0.053 0.103 3.411
N9 1.327 0.270 0.237
C10 1.838 -0.093 -0.961
C11 3.193 0.728 -1.573
O12 1.529 -1.009 -1.580
H13 -3.845 -0.449 -1.753
H14 -3.343 -2.132 -2.005
H15 -1.206 -1.543 -1.628
H16 -0.532 0.951 -1.454
H17 -0.901 1.513 0.913
H18 -1.836 0.071 1.093
H19 0.175 -1.315 0.394
H20 1.573 -1.048 2.626
H21 0.265 -0.339 4.488
H22 -0.978 0.655 3.175
H23 1.991 1.053 0.751
H24 2.710 1.235 -2.260
H25 3.761 1.303 -0.540
H26 3.991 -0.062 -1.847

Forces:
C1 0.148 4.598 2.140
C2 -10.614 -3.502 -3.675
C3 -0.142 2.695 -3.923
F4 2.155 -1.804 0.726
C5 5.462 4.973 0.344
C6 -10.601 -4.243 2.546
C7 6.025 -2.450 -1.146
C8 -1.338 -0.856 2.810
N9 9.496 7.538 -1.062
C10 5.328 3.761 1.328
C11 2.378 -3.482 8.320
O12 -2.718 -4.757 -3.112
H13 2.102 -0.978 0.397
H14 1.455 -0.492 -0.063
H15 4.420 -2.817 -0.716
H16 -0.530 0.362 1.455
H17 0.038 -1.007 0.804
H18 -3.533 -2.131 2.485
H19 0.846 0.861 1.136
H20 -2.531 1.083 -0.312
H21 -1.046 1.758 -2.572
H22 0.523 -0.049 0.965
H23 -2.555 -2.589 -1.764
H24 -1.092 3.143 -3.599
H25 -1.836 -0.941 -3.475
H26 -1.838 1.323 -0.036